# Effects of one substituent (computed, gas phase, 298.15 K, from a machine-learned potential, ±0.6 kcal/mol)

## Bond dissociation enthalpy

substituent: molecule, product, bond dissociation enthalpy (kcal/mol)
- ethyl: CCNC(C(=O)O)c1ccc(C#N)cc1, CCNC([C]=O)c1ccc(C#N)cc1 + [OH], 108.8
- H: N#Cc1ccc(C(N)C(=O)O)cc1, N#Cc1ccc(C(N)[C]=O)cc1 + [OH], 109.1
- cyanomethyl: N#CCNC(C(=O)O)c1ccc(C#N)cc1, N#CCNC([C]=O)c1ccc(C#N)cc1 + [OH], 109.2
- acetamido: CC(=O)NNC(C(=O)O)c1ccc(C#N)cc1, CC(=O)NNC([C]=O)c1ccc(C#N)cc1 + [OH], 109.5
- bromo: N#Cc1ccc(C(NBr)C(=O)O)cc1, N#Cc1ccc(C([C]=O)NBr)cc1 + [OH], 110.1
- propargyl: C#CCNC(C(=O)O)c1ccc(C#N)cc1, C#CCNC([C]=O)c1ccc(C#N)cc1 + [OH], 110.1
- methoxymethyl: COCNC(C(=O)O)c1ccc(C#N)cc1, COCNC([C]=O)c1ccc(C#N)cc1 + [OH], 110.3
- cyano: N#CNC(C(=O)O)c1ccc(C#N)cc1, N#CNC([C]=O)c1ccc(C#N)cc1 + [OH], 111.3

- acetyl: CC(=O)CCCC(C)C, CC(=O)[CH]CCC(C)C + [H], 91.8
- methylthio: CSCCCC(C)C, CS[CH]CCC(C)C + [H], 92.6
- carbamoyl: CC(C)CCCC(N)=O, CC(C)CC[CH]C(N)=O + [H], 94.2
- benzyl: CC(C)CCCCc1ccccc1, CC(C)CC[CH]Cc1ccccc1 + [H], 98.9
- allyl: C=CCCCCC(C)C, C=CC[CH]CCC(C)C + [H], 99.2
- carboxymethyl: CC(C)CCCCC(=O)O, CC(C)CC[CH]CC(=O)O + [H], 99.6
- H: CCCC(C)C, [CH2]CCC(C)C + [H], 101.3
- trifluoromethyl: CC(C)CCCC(F)(F)F, CC(C)CC[CH]C(F)(F)F + [H], 102.0

## Deprotonation enthalpy

substituent: molecule, product, deprotonation enthalpy (kcal/mol)
- nitro: O=C(OC[N+](=O)[O-])c1cccc(Cl)c1, O=C(O[CH-][N+](=O)[O-])c1cccc(Cl)c1, 347.6
- formyl: O=CCOC(=O)c1cccc(Cl)c1, O=C[CH-]OC(=O)c1cccc(Cl)c1, 350.0
- acetyl: CC(=O)COC(=O)c1cccc(Cl)c1, CC(=O)[CH-]OC(=O)c1cccc(Cl)c1, 353.4
- carboxy: O=C(O)COC(=O)c1cccc(Cl)c1, O=C(O)[CH-]OC(=O)c1cccc(Cl)c1, 356.2
- methylsulfonyl: CS(=O)(=O)COC(=O)c1cccc(Cl)c1, CS(=O)(=O)[CH-]OC(=O)c1cccc(Cl)c1, 357.0
- cyano: N#CCOC(=O)c1cccc(Cl)c1, N#C[CH-]OC(=O)c1cccc(Cl)c1, 357.8
- methoxycarbonyl: COC(=O)COC(=O)c1cccc(Cl)c1, COC(=O)[CH-]OC(=O)c1cccc(Cl)c1, 359.2
- carbamoyl: NC(=O)COC(=O)c1cccc(Cl)c1, NC(=O)[CH-]OC(=O)c1cccc(Cl)c1, 362.3